Vibrations (calculated, gas phase, harmonic):

**CCCOB(O)[C@@H]1CC[C@H]([C@@H](C)[C@H]2CCNN2C#N)C1, C14H26BN3O2**

Harmonic vibrations (cm^-1): 13, 23, 31, 45, 58, 73, 77, 110, 132, 140, 157, 171, 199, 206, 228, 231, 237, 254, 263, 296, 300, 344, 370, 392, 404, 470, 496, 526, 539, 594, 600, 610, 623, 651, 666, 680, 749, 764, 788, 824, 869, 890, 896, 903, 910, 924, 930, 939, 956, 964, 986, 991, 997, 1006, 1022, 1052, 1062, 1067, 1083, 1094, 1099, 1122, 1144, 1154, 1158, 1170, 1191, 1195, 1207, 1227, 1246, 1258, 1274, 1282, 1284, 1296, 1307, 1322, 1329, 1333, 1341, 1342, 1346, 1351, 1358, 1368, 1386, 1389, 1400, 1411, 1416, 1418, 1459, 1486, 1494, 1497, 1501, 1505, 1505, 1509, 1511, 1513, 1516, 1520, 1524, 2270, 2989, 2999, 3028, 3030, 3032, 3033, 3036, 3042, 3046, 3063, 3064, 3070, 3073, 3078, 3084, 3088, 3094, 3102, 3113, 3118, 3119, 3120, 3122, 3132, 3493, 3895
Zero-point energy: 1064 kJ/mol
Entropy at 298.15 K (vibrations below 60 cm^-1 counted as 60): 631.3 J/(mol K)
Rotational constants (GHz): 0.448, 0.249, 0.192

**C#CCCC#CC=O, C7H6O**

Harmonic vibrations (cm^-1): 28, 60, 60, 146, 177, 223, 328, 381, 423, 478, 617, 651, 662, 763, 832, 966, 998, 1034, 1040, 1160, 1206, 1289, 1320, 1385, 1419, 1477, 1491, 1725, 2180, 2284, 2991, 3056, 3066, 3094, 3114, 3465
Zero-point energy: 273 kJ/mol
Entropy at 298.15 K (vibrations below 60 cm^-1 counted as 60): 397.6 J/(mol K)
Rotational constants (GHz): 11.569, 0.627, 0.599

**CC(C)(C)[SiH2]OCBr, C5H13BrOSi**

Harmonic vibrations (cm^-1): 25, 48, 69, 103, 198, 210, 226, 249, 271, 277, 330, 358, 358, 414, 601, 617, 639, 737, 761, 848, 894, 951, 965, 966, 967, 975, 1032, 1040, 1164, 1232, 1234, 1258, 1274, 1332, 1400, 1401, 1429, 1489, 1492, 1494, 1511, 1512, 1515, 1522, 2220, 2254, 3011, 3013, 3015, 3078, 3082, 3083, 3085, 3095, 3105, 3107, 3174
Zero-point energy: 453 kJ/mol
Entropy at 298.15 K (vibrations below 60 cm^-1 counted as 60): 450.1 J/(mol K)
Rotational constants (GHz): 3.082, 0.421, 0.410

**OCNN[C@@]12C[C@@]3(Br)COCS[C@@H]3C[C@@H]1S2, C9H15BrN2O2S2**

Harmonic vibrations (cm^-1): 38, 58, 79, 86, 115, 134, 134, 152, 159, 199, 242, 248, 287, 292, 314, 357, 383, 406, 428, 456, 469, 480, 534, 553, 583, 630, 662, 695, 734, 790, 836, 849, 884, 940, 951, 963, 974, 985, 1006, 1014, 1029, 1067, 1076, 1093, 1127, 1140, 1154, 1178, 1181, 1218, 1234, 1247, 1251, 1280, 1293, 1306, 1311, 1334, 1346, 1351, 1355, 1382, 1405, 1419, 1443, 1469, 1476, 1477, 1490, 1492, 1517, 1539, 2967, 2989, 3002, 3030, 3044, 3061, 3101, 3111, 3117, 3125, 3133, 3139, 3414, 3456, 3851
Zero-point energy: 654 kJ/mol
Entropy at 298.15 K (vibrations below 60 cm^-1 counted as 60): 541.5 J/(mol K)
Rotational constants (GHz): 0.606, 0.206, 0.196

**OCNN[C@@]12C[C@@]3(Br)COCS[C@H]3C[C@@H]1S2, C9H15BrN2O2S2**

Harmonic vibrations (cm^-1): 28, 54, 67, 82, 115, 128, 140, 156, 164, 211, 228, 261, 271, 298, 307, 351, 383, 395, 423, 432, 459, 489, 553, 577, 612, 633, 636, 700, 727, 811, 842, 845, 875, 903, 925, 957, 968, 984, 984, 1017, 1029, 1043, 1072, 1113, 1121, 1135, 1138, 1170, 1183, 1218, 1223, 1259, 1272, 1284, 1306, 1312, 1320, 1330, 1339, 1343, 1354, 1381, 1408, 1431, 1445, 1474, 1476, 1480, 1483, 1498, 1517, 1541, 2974, 3013, 3048, 3054, 3080, 3082, 3104, 3105, 3119, 3120, 3135, 3143, 3419, 3465, 3857
Zero-point energy: 654 kJ/mol
Entropy at 298.15 K (vibrations below 60 cm^-1 counted as 60): 543.8 J/(mol K)
Rotational constants (GHz): 0.541, 0.210, 0.190